Bond dissociation enthalpies, calculated (gas phase, 298.15 K, some bonds left out, ±3 kJ/mol)

**COC(=O)OCC1CC1**

bond: radicals formed | bond dissociation enthalpy (kJ/mol)
- C-O: [CH3] + [O]C(=O)OCC1CC1 | 365.8
- C-O: COC([O])=O + [CH2]C1CC1 | 366.3
- C-H: COC(=O)O[CH]C1CC1 + [H] | 404.9
- C-C: [CH2]OC(=O)OC + [CH]1CC1 | 415.9
- C-H: [CH2]OC(=O)OCC1CC1 + [H] | 417.2
- C-O: C[O] + O=[C]OCC1CC1 | 427.5
- C-O: CO[C]=O + [O]CC1CC1 | 428.1
- C-H: COC(=O)OC[C]1CC1 + [H] | 449.8
- C-H: COC(=O)OCC1[CH]C1 + [H] | 456.4

**COC(=O)c1cccc(C=CCCO)c1**

- C-C: [CH2]C=Cc1cccc(C(=O)OC)c1 + [CH2]O | 287.6
- C-H: COC(=O)c1cccc(C=C[CH]CO)c1 + [H] | 350.8
- C-O: [CH3] + [O]C(=O)c1cccc(C=CCCO)c1 | 366.9
- C-O: [CH2]CC=Cc1cccc(C(=O)OC)c1 + [OH] | 399.8
- C-H: COC(=O)c1cccc(C=CC[CH]O)c1 + [H] | 403.1
- C-H: [CH2]OC(=O)c1cccc(C=CCCO)c1 + [H] | 416.1
- C-O: C[O] + O=[C]c1cccc(C=CCCO)c1 | 421.5
- C-C: [CH]=Cc1cccc(C(=O)OC)c1 + [CH2]CO | 428.1
- C-H: COC(=O)c1cccc([C]=CCCO)c1 + [H] | 438.5
- O-H: COC(=O)c1cccc(C=CCC[O])c1 + [H] | 443.7
- C-C: CO[C]=O + OCCC=Cc1c[c]ccc1 | 451.1
- C-H: COC(=O)c1cccc(C=[C]CCO)c1 + [H] | 452.7
- C-H: COC(=O)c1cc[c]c(C=CCCO)c1 + [H] | 469.8
- C-H: COC(=O)c1c[c]cc(C=CCCO)c1 + [H] | 472.9
- C-H: COC(=O)c1[c]ccc(C=CCCO)c1 + [H] | 477.4
- C-H: COC(=O)c1[c]c(C=CCCO)ccc1 + [H] | 477.4
- C-C: COC(=O)c1c[c]ccc1 + [CH]=CCCO | 490.5

**CS(=O)(=O)c1ccc(O)c(Cc2ccccc2)c1**

- C-S: [CH3] + O=[S](=O)c1ccc(O)c(Cc2ccccc2)c1 | 299.6
- C-H: CS(=O)(=O)c1ccc(O)c([CH]c2ccccc2)c1 + [H] | 356.4
- C-S: C[S](=O)=O + Oc1cc[c]cc1Cc1ccccc1 | 357.2
- O-H: CS(=O)(=O)c1ccc([O])c(Cc2ccccc2)c1 + [H] | 376.3
- C-C: [CH2]c1cc(S(C)(=O)=O)ccc1O + [c]1ccccc1 | 387.0
- C-C: CS(=O)(=O)c1c[c]c(O)cc1 + [CH2]c1ccccc1 | 393.0
- C-H: [CH2]S(=O)(=O)c1ccc(O)c(Cc2ccccc2)c1 + [H] | 435.4
- C-H: CS(=O)(=O)c1ccc(O)c(Cc2[c]cccc2)c1 + [H] | 471.3
- C-H: CS(=O)(=O)c1ccc(O)c(Cc2c[c]ccc2)c1 + [H] | 472.4
- C-H: CS(=O)(=O)c1ccc(O)c(Cc2cc[c]cc2)c1 + [H] | 473.6
- C-O: CS(=O)(=O)c1cc[c]c(Cc2ccccc2)c1 + [OH] | 477.4
- C-H: CS(=O)(=O)c1[c]c(Cc2ccccc2)c(O)cc1 + [H] | 477.6
- C-H: CS(=O)(=O)c1[c]cc(O)c(Cc2ccccc2)c1 + [H] | 479.3
- C-H: CS(=O)(=O)c1c[c]c(O)c(Cc2ccccc2)c1 + [H] | 481.7

**COCc1nnoc1OC1SCCCC1C(F)(F)F**

- C-O: COCc1nnoc1[O] + FC(F)(F)C1[CH]SCCC1 | 227.7
- C-O: C[O] + [CH2]c1nnoc1OC1SCCCC1C(F)(F)F | 315.0
- C-O: [CH3] + [O]Cc1nnoc1OC1SCCCC1C(F)(F)F | 360.2
- C-H: CO[CH]c1nnoc1OC1SCCCC1C(F)(F)F + [H] | 370.7
- C-C: COCc1nnoc1OC1[CH]CCCS1 + F[C](F)F | 405.0
- C-H: [CH2]OCc1nnoc1OC1SCCCC1C(F)(F)F + [H] | 407.6
- C-H: COCc1nnoc1OC1SC[CH]CC1C(F)(F)F + [H] | 412.3
- C-H: COCc1nnoc1OC1SCCC[C]1C(F)(F)F + [H] | 412.4
- C-H: COCc1nnoc1O[C]1SCCCC1C(F)(F)F + [H] | 412.5
- C-H: COCc1nnoc1OC1SCC[CH]C1C(F)(F)F + [H] | 421.0
- C-C: [CH2]OC + FC(F)(F)C1CCCSC1Oc1[c]nno1 | 462.6
- C-F: COCc1nnoc1OC1SCCCC1[C](F)F + [F] | 530.6

**O=C1OCC1Cl**

- C-Cl: O=C1[CH]CO1 + [Cl] | 333.2
- C-H: O=C1OC[C]1Cl + [H] | 395.7
- C-H: O=C1O[CH]C1Cl + [H] | 424.5